A relaxed molecule: computed positions (Å); atoms in no particular order

22
C9H10FNO
H 0.683 -1.929 2.326
F 1.630 -3.656 -1.698
H -1.173 3.696 -1.965
H 0.839 2.116 1.272
H 0.849 3.476 -0.777
C -0.007 2.870 -0.529
O -1.113 1.412 0.928
C -0.814 0.193 1.580
C 1.050 -2.727 -0.917
C 0.004 2.142 0.588
C 1.180 -2.836 0.455
H -0.185 0.383 2.457
C 0.354 -1.693 -1.514
H -1.923 2.532 -1.049
H 0.289 -1.642 -2.591
H -1.771 -0.189 1.931
H -0.778 0.089 -1.152
C -0.244 -0.735 -0.702
C 0.582 -1.866 1.251
N -1.053 2.835 -1.457
C -0.139 -0.817 0.684
H 1.743 -3.654 0.879

Bonds of each atom but hydrogen, with their lengths:
F2: C9 1.345
C6: H5 1.078, C10 1.333, N20 1.399
O7: C8 1.414, C10 1.377
C8: O7 1.414, H12 1.096, H16 1.089, C21 1.509
C9: F2 1.345, C11 1.382, C13 1.382
C10: H4 1.080, C6 1.333, O7 1.377
C11: C9 1.382, C19 1.390, H22 1.080
C13: C9 1.382, H15 1.080, C18 1.391
C18: C13 1.391, H17 1.080, C21 1.392
C19: H1 1.082, C11 1.390, C21 1.393
N20: H3 1.007, C6 1.399, H14 1.008
C21: C8 1.509, C18 1.392, C19 1.393

Double bond: C6=C10
Aromatic bonds: C9:C11, C9:C13, C11:C19, C13:C18, C18:C21, C19:C21

SMILES: N/C=C\OCc1ccc(F)cc1

Atoms in the order of the SMILES: N20, C6, C10, O7, C8, C21, C18, C13, C9, F2, C11, C19